# Reaction energies, computed (gas phase, 298.15 K, ±3 kJ/mol)

reaction	ΔH (kJ/mol)
CC(=O)CC(=O)C(O)C=O + methylamine (CN) = CN=CC(O)C(=O)CC(C)=O + water (O)	-22.8
CS(=O)(=O)c1cnc(C(N)=O)cn1 + methane (C) = Cc1cnc(S(C)(=O)=O)cn1 + formamide (NC=O)	34.3